**Computed conformers (gas phase, atoms numbered as in the SMILES, hydrogens last, ±0.1 kcal/mol)**

CP(C)[C@@H]1N[C@@H]([C@@H](N)/C=N/O)C[C@H]1/C=C\c1cnsc1

conformer	shape	energy above the lowest (kcal/mol)
1	C1-P2-C4-N5 45°; N5-C6-C7-N8 58°; C6-C7-N8-H31 -158°; C6-C7-C9-N10 -121°; C9-N10-O11-H34 179°	0.00
2	C1-P2-C4-N5 -66°; N5-C6-C7-N8 175°; C6-C7-N8-H31 71°; C6-C7-C9-N10 -122°; C9-N10-O11-H34 179°	1.05
3	C1-P2-C4-N5 49°; N5-C6-C7-N8 -59°; C6-C7-N8-H31 71°; C6-C7-C9-N10 125°; C9-N10-O11-H34 -180°	1.74
4	C1-P2-C4-N5 -72°; N5-C6-C7-N8 61°; C6-C7-N8-H31 99°; C6-C7-C9-N10 -120°; C9-N10-O11-H34 179°	2.65
5	C1-P2-C4-N5 -170°; N5-C6-C7-N8 60°; C6-C7-N8-H31 74°; C6-C7-C9-N10 120°; C9-N10-O11-H34 180°	3.32

CP(C)[C@@H]1N[C@@H]([C@H](N)/C=N/O)C[C@@H]1/C=C/c1cnsc1

conformer	shape	energy above the lowest (kcal/mol)
1	C1-P2-C4-N5 -178°; N5-C6-C7-N8 52°; C6-C7-N8-H31 -178°; C6-C7-C9-N10 125°; C9-N10-O11-H34 179°	0.00
2	C1-P2-C4-N5 -176°; N5-C6-C7-N8 51°; C6-C7-N8-H31 179°; C6-C7-C9-N10 126°; C9-N10-O11-H34 179°	0.49
3	C1-P2-C4-N5 -76°; N5-C6-C7-N8 177°; C6-C7-N8-H31 88°; C6-C7-C9-N10 128°; C9-N10-O11-H34 -180°	1.30
4	C1-P2-C4-N5 -179°; N5-C6-C7-N8 179°; C6-C7-N8-H31 -83°; C6-C7-C9-N10 108°; C9-N10-O11-H34 -177°	1.70
5	C1-P2-C4-N5 -177°; N5-C6-C7-N8 51°; C6-C7-N8-H31 -45°; C6-C7-C9-N10 -102°; C9-N10-O11-H34 177°	1.88

CP(C)[C@@H]1N[C@H]([C@@H](N)/C=N\O)C[C@H]1/C=C/c1cnsc1

conformer	shape	energy above the lowest (kcal/mol)
1	C1-P2-C4-N5 -63°; N5-C6-C7-N8 50°; C6-C7-N8-H31 68°; C6-C7-C9-N10 165°; C9-N10-O11-H34 -178°; hydrogen bond N5-H···N8 2.28 Å	0.00
2	C1-P2-C4-N5 51°; N5-C6-C7-N8 55°; C6-C7-N8-H31 176°; C6-C7-C9-N10 98°; C9-N10-O11-H34 178°	0.39
3	C1-P2-C4-N5 44°; N5-C6-C7-N8 63°; C6-C7-N8-H31 -165°; C6-C7-C9-N10 101°; C9-N10-O11-H34 177°	1.01
4	C1-P2-C4-N5 45°; N5-C6-C7-N8 64°; C6-C7-N8-H31 -166°; C6-C7-C9-N10 104°; C9-N10-O11-H34 177°	1.52
5	C1-P2-C4-N5 -53°; N5-C6-C7-N8 -178°; C6-C7-N8-H31 -175°; C6-C7-C9-N10 170°; C9-N10-O11-H34 -178°	1.60

CP(C)[C@@H]1N[C@](O)(P(C)C)[C@@H](C#N)C[C@@H]1C(=O)O

conformer	shape	energy above the lowest (kcal/mol)
1	C1-P2-C4-N5 -74°; N5-C6-O7-H27 -174°; N5-C6-P8-C9 44°; C14-C15-C16-O17 -27°; C15-C16-O18-H38 176°; P2 on C4 equatorial; O7 on C6 axial; P8 on C6 equatorial; C12 on C11 equatorial; C16 on C15 axial	0.00
2	C1-P2-C4-N5 -173°; N5-C6-O7-H27 -177°; N5-C6-P8-C9 -57°; C14-C15-C16-O17 -51°; C15-C16-O18-H38 176°; P2 on C4 equatorial; O7 on C6 axial; P8 on C6 equatorial; C12 on C11 equatorial; C16 on C15 axial	0.26
3	C1-P2-C4-N5 -73°; N5-C6-O7-H27 -175°; N5-C6-P8-C9 -57°; C14-C15-C16-O17 -174°; C15-C16-O18-H38 177°; P2 on C4 equatorial; O7 on C6 axial; P8 on C6 equatorial; C12 on C11 equatorial; C16 on C15 axial	1.33
4	C1-P2-C4-N5 -68°; N5-C6-O7-H27 -64°; N5-C6-P8-C9 -159°; C14-C15-C16-O17 -83°; C15-C16-O18-H38 -177°; P2 on C4 equatorial; O7 on C6 axial; P8 on C6 equatorial; C12 on C11 equatorial; C16 on C15 axial; hydrogen bond N5-H···O17 2.30 Å	1.41
5	C1-P2-C4-N5 -174°; N5-C6-O7-H27 -70°; N5-C6-P8-C9 -179°; C14-C15-C16-O17 139°; C15-C16-O18-H38 -179°; P2 on C4 equatorial; O7 on C6 axial; P8 on C6 equatorial; C12 on C11 equatorial; C16 on C15 axial	2.24